# Bond lengths and angles, calculated (gas phase, atoms numbered as in the SMILES, hydrogens last)

## CC(=O)CC(=O)O[C@H](C)CCO

bond: length (Å)
- C1-C2: 1.502
- C2=O3: 1.211
- C2-C4: 1.520
- C4-C5: 1.505
- C5=O6: 1.204
- C5-O7: 1.335
- O7-C8: 1.452
- C8-C9: 1.513
- C8-C10: 1.514
- C10-C11: 1.523
- C11-O12: 1.411
- C1-H13: 1.090
- C1-H14: 1.090
- C1-H15: 1.085
- C4-H16: 1.088
- C4-H17: 1.091
- C8-H18: 1.091
- C9-H19: 1.090
- C9-H20: 1.089
- C9-H21: 1.088
- C10-H22: 1.092
- C10-H23: 1.093
- C11-H24: 1.089
- C11-H25: 1.096
- O12-H26: 0.962

angle: value (degrees)
- C1-C2-O3: 122.3
- C1-C2-C4: 115.9
- O3-C2-C4: 121.8
- C2-C4-C5: 111.3
- C4-C5-O6: 124.0
- C4-C5-O7: 110.7
- O6-C5-O7: 125.3
- C5-O7-C8: 116.4
- O7-C8-C9: 108.9
- O7-C8-C10: 106.9
- C9-C8-C10: 113.1
- C8-C10-C11: 115.2
- C10-C11-O12: 114.3

## N#CC[SiH2]CC(N)=O

bond: length (Å)
- N1#C2: 1.158
- C2-C3: 1.453
- C3-Si4: 1.897
- Si4-C5: 1.873
- C5-C6: 1.509
- C6-N7: 1.358
- C6=O8: 1.218
- C3-H9: 1.089
- C3-H10: 1.091
- Si4-H11: 1.471
- Si4-H12: 1.474
- C5-H13: 1.089
- C5-H14: 1.091
- N7-H15: 1.003
- N7-H16: 1.004

angle: value (degrees)
- N1-C2-C3: 174.9
- C2-C3-Si4: 109.9
- C3-Si4-C5: 108.2
- Si4-C5-C6: 110.6
- C5-C6-N7: 115.5
- C5-C6-O8: 122.0
- N7-C6-O8: 122.5

## CC[C@H]1C[C@H](S(C)(=O)=O)[C@@H]2N[C@@H](O)N[C@@H]2[C@@H]1N

bond: length (Å)
- C1-C2: 1.523
- C2-C3: 1.532
- C3-C4: 1.530
- C4-C5: 1.523
- C5-S6: 1.789
- S6-C7: 1.768
- S6=O8: 1.437
- S6=O9: 1.435
- C5-C10: 1.521
- C10-N11: 1.459
- N11-C12: 1.442
- C12-O13: 1.423
- C12-N14: 1.453
- N14-C15: 1.474
- C15-C16: 1.548
- C16-N17: 1.461
- C16-C3: 1.539
- C15-C10: 1.535
- C1-H18: 1.090
- C1-H19: 1.091
- C1-H20: 1.089
- C2-H21: 1.093
- C2-H22: 1.093
- C3-H23: 1.095
- C4-H24: 1.090
- C4-H25: 1.088
- C5-H26: 1.093
- C7-H27: 1.087
- C7-H28: 1.087
- C7-H29: 1.088
- C10-H30: 1.098
- N11-H31: 1.012
- C12-H32: 1.090
- O13-H33: 0.961
- N14-H34: 1.012
- C15-H35: 1.090
- C16-H36: 1.095
- N17-H37: 1.011
- N17-H38: 1.013

angle: value (degrees)
- C1-C2-C3: 113.7
- C2-C3-C4: 113.6
- C2-C3-C16: 111.5
- C4-C3-C16: 110.3
- C3-C4-C5: 109.4
- C4-C5-S6: 109.4
- C4-C5-C10: 112.6
- S6-C5-C10: 113.3
- C5-S6-C7: 104.2
- C5-S6-O8: 109.4
- C5-S6-O9: 107.1
- C7-S6-O8: 107.5
- C7-S6-O9: 107.9
- O8-S6-O9: 119.7

## CC[C@H]1C[C@@H](S(C)(=O)=O)[C@H]2N[C@H](O)N[C@H]2[C@@H]1N

bond: length (Å)
- C1-C2: 1.525
- C2-C3: 1.530
- C3-C4: 1.529
- C4-C5: 1.523
- C5-S6: 1.794
- S6-C7: 1.768
- S6=O8: 1.438
- S6=O9: 1.436
- C5-C10: 1.525
- C10-N11: 1.465
- N11-C12: 1.465
- C12-O13: 1.406
- C12-N14: 1.449
- N14-C15: 1.455
- C15-C16: 1.532
- C16-N17: 1.460
- C16-C3: 1.532
- C15-C10: 1.525
- C1-H18: 1.090
- C1-H19: 1.089
- C1-H20: 1.089
- C2-H21: 1.092
- C2-H22: 1.092
- C3-H23: 1.098
- C4-H24: 1.092
- C4-H25: 1.091
- C5-H26: 1.095
- C7-H27: 1.086
- C7-H28: 1.085
- C7-H29: 1.088
- C10-H30: 1.093
- N11-H31: 1.013
- C12-H32: 1.091
- O13-H33: 0.963
- N14-H34: 1.011
- C15-H35: 1.094
- C16-H36: 1.094
- N17-H37: 1.011
- N17-H38: 1.014

angle: value (degrees)
- C1-C2-C3: 115.0
- C2-C3-C4: 111.9
- C2-C3-C16: 113.5
- C4-C3-C16: 108.0
- C3-C4-C5: 110.1
- C4-C5-S6: 112.3
- C4-C5-C10: 114.1
- S6-C5-C10: 111.9
- C5-S6-C7: 106.1
- C5-S6-O8: 107.6
- C5-S6-O9: 107.3
- C7-S6-O8: 107.6
- C7-S6-O9: 107.5
- O8-S6-O9: 119.9

## O=C(COC(F)(F)F)SCC1CCC1

bond: length (Å)
- O1=C2: 1.208
- C2-C3: 1.519
- C3-O4: 1.426
- O4-C5: 1.343
- C5-F6: 1.337
- C5-F7: 1.317
- C5-F8: 1.336
- C2-S9: 1.758
- S9-C10: 1.809
- C10-C11: 1.510
- C11-C12: 1.544
- C12-C13: 1.545
- C13-C14: 1.544
- C14-C11: 1.547
- C3-H15: 1.088
- C3-H16: 1.087
- C10-H17: 1.089
- C10-H18: 1.091
- C11-H19: 1.090
- C12-H20: 1.091
- C12-H21: 1.087
- C13-H22: 1.089
- C13-H23: 1.087
- C14-H24: 1.091
- C14-H25: 1.087

angle: value (degrees)
- O1-C2-C3: 119.5
- O1-C2-S9: 125.1
- C3-C2-S9: 115.4
- C2-C3-O4: 112.7
- C3-O4-C5: 115.2
- O4-C5-F6: 112.0
- O4-C5-F7: 108.2
- O4-C5-F8: 112.6
- F6-C5-F7: 108.5
- F6-C5-F8: 106.5
- F7-C5-F8: 108.8
- C2-S9-C10: 98.1
- S9-C10-C11: 112.4
- C10-C11-C12: 118.9

## Cc1ccc(-c2ccc(CO)cc2)cc1

bond: length (Å)
- C1-C2: 1.502
- C2:C3: 1.393
- C3:C4: 1.390
- C4:C5: 1.396
- C5-C6: 1.478
- C6:C7: 1.400
- C7:C8: 1.387
- C8:C9: 1.396
- C9-C10: 1.505
- C10-O11: 1.421
- C9:C12: 1.391
- C12:C13: 1.391
- C5:C14: 1.398
- C14:C15: 1.388
- C15:C2: 1.395
- C13:C6: 1.395
- C1-H16: 1.089
- C1-H17: 1.091
- C1-H18: 1.088
- C3-H19: 1.082
- C4-H20: 1.082
- C7-H21: 1.082
- C8-H22: 1.082
- C10-H23: 1.089
- C10-H24: 1.093
- O11-H25: 0.960
- C12-H26: 1.083
- C13-H27: 1.082
- C14-H28: 1.082
- C15-H29: 1.083

angle: value (degrees)
- C1-C2-C3: 121.3
- C1-C2-C15: 120.7
- C3-C2-C15: 118.0
- C2-C3-C4: 121.1
- C3-C4-C5: 120.8
- C4-C5-C6: 121.1
- C4-C5-C14: 118.1
- C6-C5-C14: 120.8
- C5-C6-C7: 121.0
- C5-C6-C13: 120.8
- C7-C6-C13: 118.3
- C6-C7-C8: 120.9
- C7-C8-C9: 120.6
- C8-C9-C10: 120.3